Conformers of CCO[C@H](O)c1ccc(C[C@@]23CCN[C@@H]2COCC3)cc1, calculated (isolated molecules, atoms numbered as in the SMILES, hydrogens last, ±0.1 kcal/mol):

conformer: shape | energy above the lowest (kcal/mol)
- 1: C1-C2-O3-C4 -84°; C2-O3-C4-O5 -71°; O3-C4-O5-H28 -67°; O3-C4-C6-C7 163°; C8-C9-C10-C11 -83°; C10 on C11 axial; C12 on C11 equatorial; N14 on C15 axial | 0.00
- 2: C1-C2-O3-C4 -83°; C2-O3-C4-O5 -68°; O3-C4-O5-H28 -68°; O3-C4-C6-C7 -15°; C8-C9-C10-C11 -85°; C10 on C11 axial; C12 on C11 equatorial; N14 on C15 axial | 0.04
- 3: C1-C2-O3-C4 84°; C2-O3-C4-O5 -166°; O3-C4-O5-H28 44°; O3-C4-C6-C7 -116°; C8-C9-C10-C11 -79°; C10 on C11 axial; C12 on C11 equatorial; N14 on C15 axial | 2.70
- 4: C1-C2-O3-C4 176°; C2-O3-C4-O5 -172°; O3-C4-O5-H28 48°; O3-C4-C6-C7 -121°; C8-C9-C10-C11 -92°; C10 on C11 axial; C12 on C11 equatorial; N14 on C15 axial | 3.00
- 5: C1-C2-O3-C4 -173°; C2-O3-C4-O5 -71°; O3-C4-O5-H28 74°; O3-C4-C6-C7 -93°; C8-C9-C10-C11 -90°; C10 on C11 axial; C12 on C11 equatorial; N14 on C15 axial | 3.15